House of single atoms of S, S16, computed

Start (Å):
S (-4.14, -0.05, 0.10); S (-2.14, 0.01, 0.03); S (-0.24, -0.07, -0.01); S (1.66, 0.04, -0.08); S (3.57, 0.03, -0.02); S (4.09, 1.56, 0.06); S (4.12, 3.21, 0.04); S (4.04, 5.21, -0.01); S (2.87, 6.58, 0.03); S (1.57, 7.85, -0.00); S (0.11, 9.34, -0.09); S (-1.19, 8.27, 0.04); S (-2.55, 6.92, -0.07); S (-3.87, 5.67, 0.11); S (-3.89, 3.86, -0.01); S (-4.08, 1.85, 0.00)

Relaxed: 2 S4, 2 S3 and S2
Energy released: 2167 kJ/mol, ±2%

Relaxed positions (Å):
S (-4.38, -0.88, 0.54); S (-1.70, 0.52, 1.75); S (-0.01, 1.27, 1.20); S (1.84, 2.70, -1.81); S (2.11, 0.95, -2.45); S (3.51, 0.30, -0.51); S (3.37, 2.00, 0.29); S (2.67, 5.45, 0.23); S (1.30, 4.55, 1.18); S (0.95, 8.37, 0.98); S (-0.32, 9.81, 1.06); S (-1.21, 10.26, -0.58); S (-1.44, 6.65, -0.73); S (-2.31, 5.05, -0.13); S (-1.76, 3.40, -0.94); S (-2.70, -0.10, 0.04)

Heated to 2200 K, 1.5 ps at each temperature: S4, 2 S3 and 3 S2


Spiral of single atoms of Cl, Cl28

Start (Å):
Cl (-2.22, -0.06, -0.03); Cl (-1.78, -2.31, -0.02); Cl (0.19, -3.31, 0.05); Cl (2.39, -2.93, -0.01); Cl (4.01, -1.27, -0.07); Cl (4.43, 0.86, 0.00); Cl (3.77, 3.03, 0.04); Cl (2.15, 4.71, 0.19); Cl (0.13, 5.46, -0.02); Cl (-2.30, 5.25, -0.01); Cl (-4.24, 4.25, 0.04); Cl (-5.56, 2.61, -0.06); Cl (-6.43, 0.52, 0.01); Cl (-6.54, -1.86, -0.09); Cl (-5.76, -3.82, -0.02); Cl (-4.39, -5.77, -0.01); Cl (-2.50, -6.90, -0.03); Cl (-0.28, -7.52, 0.03); Cl (1.90, -7.65, 0.10); Cl (4.14, -7.03, -0.08); Cl (5.91, -5.55, -0.03); Cl (7.39, -4.03, -0.00); Cl (8.47, -1.82, 0.03); Cl (8.76, 0.35, 0.08); Cl (8.62, 2.63, 0.02); Cl (7.80, 4.82, 0.02); Cl (6.46, 6.54, -0.03); Cl (5.03, 8.30, 0.02)

Relaxed: 13 Cl2 (chlorine) and 2 Cl
Energy released: 13.0 eV, ±2%

Relaxed positions (Å):
Cl -1.40 0.92 -0.89
Cl -2.19 -0.84 -1.41
Cl 0.53 -2.41 -1.50
Cl 2.27 -3.36 -1.34
Cl 3.27 -0.85 0.54
Cl 4.24 0.81 1.08
Cl 5.83 1.05 -1.18
Cl 3.01 2.44 -1.97
Cl 1.29 3.39 -2.30
Cl -0.32 3.54 0.52
Cl -1.48 3.23 2.11
Cl -4.49 2.25 0.97
Cl -6.45 1.97 0.72
Cl -7.35 -1.17 -1.16
Cl -5.37 -0.96 -1.17
Cl -4.28 -4.76 -1.80
Cl -2.39 -4.18 -1.63
Cl -0.18 -5.53 0.41
Cl 2.67 -5.57 1.71
Cl 3.58 -6.75 0.40
Cl 5.35 -4.24 -0.89
Cl 5.93 -2.42 -1.45
Cl 6.84 -1.66 1.53
Cl 7.27 -1.05 3.37
Cl 7.70 1.87 2.02
Cl 7.99 3.50 0.93
Cl 4.82 4.08 1.19
Cl 2.84 4.21 1.32


Spiral of single atoms of S and Zn, Zn15S14

Start (Å):
S -0.61 1.29 0.07
S -2.39 -0.11 -0.05
Zn -1.81 -2.38 0.02
S 0.13 -3.56 -0.04
Zn 2.51 -2.98 0.00
Zn 3.97 -1.29 -0.00
Zn 4.58 0.93 -0.00
S 3.84 3.13 0.01
S 2.26 4.79 -0.04
Zn 0.10 5.66 -0.03
Zn -2.18 5.47 0.07
Zn -4.22 4.44 0.04
S -5.79 2.65 0.00
S -6.60 0.49 -0.02
S -6.82 -1.84 -0.04
S -6.03 -4.12 -0.00
Zn -4.63 -5.95 0.03
S -2.56 -7.28 -0.08
Zn -0.48 -7.91 0.04
S 1.95 -7.98 -0.06
S 4.16 -7.18 -0.09
Zn 6.09 -5.87 0.09
Zn 7.60 -3.95 0.08
Zn 8.76 -1.99 0.01
S 8.93 0.33 0.09
S 8.93 2.69 0.04
Zn 8.10 4.85 -0.02
Zn 6.61 6.93 -0.07
Zn 5.03 8.58 0.07

Relaxed: Zn15S14
Energy released: 26.9 eV, ±2%


Tree of single atoms of C and F, C4F8

Start (Å):
C -0.03 0.06 0.05
F 0.10 1.14 -0.02
F 0.14 2.31 0.04
F 0.10 3.44 -0.03
C -0.05 4.43 -0.05
F 0.06 5.66 -0.04
C -2.44 2.41 -0.01
F -1.14 1.99 0.04
C 1.32 2.08 0.07
F 2.55 2.43 0.08
F -1.57 4.52 0.03
F 1.68 4.42 0.04

Relaxed: CF4 (tetrafluoromethane), CF2 (difluorocarbene) and 2 CF
Energy released: 1589 kcal/mol, ±2%

Heated to 2200 K, 1.5 ps at each temperature: CF4 (tetrafluoromethane), C2F2 and CF2